Calculated bonds broken and formed (isolated molecules, 298.15 K, bond dissociation enthalpies in kJ/mol, ±3 kJ/mol)

N#CCC(=O)c1cccc(C#N)c1 + bromine (BrBr) -> N#CCC(=O)Br + N#Cc1cccc(Br)c1
Broken: C-C in N#CCC(=O)c1cccc(C#N)c1 413, Br-Br in bromine (BrBr) 192
Formed: C-Br in N#CCC(=O)Br 285, C-Br in N#Cc1cccc(Br)c1 341
ΔH = 605 - 626 = -21 kJ/mol

N#CCC(=O)c1cccc(Cc2ccccc2)c1 + methane (C) -> acetonitrile (CC#N) + CC(=O)c1cccc(Cc2ccccc2)c1
Broken: C-C in N#CCC(=O)c1cccc(Cc2ccccc2)c1 473, C-H in methane (C) 438
Formed: C-C in acetonitrile (CC#N) 512, C-H in CC(=O)c1cccc(Cc2ccccc2)c1 404
ΔH = 911 - 916 = -5 kJ/mol

N#Cc1cccc(C(=O)CBr)c1 + hydrogen fluoride (F) -> O=C(CBr)c1cccc(F)c1 + hydrogen cyanide (C#N)
Broken: C-C in N#Cc1cccc(C(=O)CBr)c1 555, F-H in hydrogen fluoride (F) 570
Formed: C-F in O=C(CBr)c1cccc(F)c1 528, C-H in hydrogen cyanide (C#N) 528
ΔH = 1125 - 1056 = 69 kJ/mol